**Isomers of C15H24ClN3O2S, computed (isolated molecules, 298.15 K, ±0.3 kcal/mol)**

| isomer | enthalpy above the lowest of these (kcal/mol) |
| --- | --- |
| CC[C@@](C)(Sc1cc(Cl)c(OC/C=N/O)cc1CN)[C@@H](C)N | 0.0 |
| CC[C@@](C)(Sc1cc(Cl)c(OC/C=N/O)cc1CN)[C@H](C)N | 0.0 |
| CC[C@@](C)(Sc1cc(Cl)c(OC/C=N\O)cc1CN)[C@@H](C)N | 1.1 |
| CC[C@@](C)(Sc1cc(Cl)c(OC/C=N\O)cc1CN)[C@H](C)N | 1.8 |